## Bond strengths of COc1ccc(CN)s1, calculated (isolated molecules, 298.15 K, from a machine-learned potential, ±2 kJ/mol)

bond: radicals formed | bond dissociation enthalpy (kJ/mol)
C-O: [CH3] (methyl radical) + NCc1ccc([O])s1 | 202.8
C-N: [CH2]c1ccc(OC)s1 + [NH2] (amino radical) | 292.0
C-H: COc1ccc([CH]N)s1 + [H] (hydrogen atom) | 334.0
C-H: [CH2]Oc1ccc(CN)s1 + [H] (hydrogen atom) | 409.9
C-C: COc1cc[c]s1 + [CH2]N | 421.1
N-H: COc1ccc(C[NH])s1 + [H] (hydrogen atom) | 421.9
C-O: C[O] (methoxy radical) + NCc1cc[c]s1 | 427.2
C-H: COc1c[c]c(CN)s1 + [H] (hydrogen atom) | 480.0
C-H: COc1[c]cc(CN)s1 + [H] (hydrogen atom) | 485.1